# Calculated vibrations (gas phase, harmonic)

## O=C(/C=C\c1ccco1)OCBr, C8H7BrO3

Vibrational wavenumbers, cm⁻¹: 17, 49, 68, 76, 141, 150, 212, 226, 270, 364, 419, 583, 607, 630, 646, 706, 746, 769, 829, 831, 859, 901, 912, 934, 940, 989, 1008, 1043, 1054, 1119, 1170, 1194, 1214, 1238, 1242, 1295, 1327, 1414, 1466, 1507, 1520, 1607, 1670, 1768, 3110, 3169, 3186, 3214, 3264, 3289, 3313
Zero-point energy: 361 kJ/mol
Entropy at 298.15 K (vibrations below 60 cm^-1 counted as 60): 455.3 J/(mol K)
Rotational constants (GHz): 3.557, 0.190, 0.181

## O=C(/C=C/c1ccco1)OCC1CCC1, C12H14O3

Vibrational wavenumbers, cm⁻¹: 24, 35, 50, 60, 94, 111, 127, 169, 202, 234, 261, 287, 340, 416, 422, 536, 604, 624, 655, 696, 746, 757, 771, 786, 824, 827, 881, 887, 899, 903, 919, 940, 948, 970, 985, 988, 1003, 1034, 1039, 1089, 1106, 1144, 1189, 1190, 1196, 1208, 1238, 1240, 1260, 1262, 1276, 1283, 1298, 1303, 1314, 1335, 1370, 1429, 1433, 1484, 1491, 1511, 1520, 1527, 1605, 1697, 1770, 3048, 3054, 3056, 3068, 3070, 3101, 3118, 3124, 3136, 3188, 3217, 3260, 3270, 3291
Zero-point energy: 627 kJ/mol
Entropy at 298.15 K (vibrations below 60 cm^-1 counted as 60): 505.0 J/(mol K)
Rotational constants (GHz): 2.025, 0.183, 0.171

## O=C(/C=C/c1ccco1)OCCCl, C9H9ClO3

Vibrational wavenumbers, cm⁻¹: 30, 41, 59, 90, 100, 110, 175, 216, 234, 299, 329, 344, 432, 532, 604, 656, 695, 747, 759, 769, 794, 810, 829, 881, 889, 899, 948, 952, 1004, 1035, 1046, 1076, 1091, 1106, 1188, 1190, 1234, 1244, 1290, 1300, 1315, 1332, 1339, 1417, 1430, 1496, 1502, 1525, 1605, 1694, 1773, 3093, 3106, 3154, 3180, 3186, 3220, 3260, 3272, 3293
Zero-point energy: 438 kJ/mol
Entropy at 298.15 K (vibrations below 60 cm^-1 counted as 60): 473.9 J/(mol K)
Rotational constants (GHz): 3.407, 0.193, 0.187